Calculated vibrations (isolated molecules, harmonic)

C[C@H]1C[C@H](C#N)C(=O)O1, C6H7NO2

Vibrational wavenumbers, cm⁻¹: 72, 121, 141, 225, 237, 298, 410, 434, 487, 538, 629, 693, 715, 842, 869, 916, 957, 991, 1046, 1098, 1133, 1162, 1205, 1232, 1256, 1319, 1336, 1380, 1406, 1432, 1494, 1496, 1508, 1862, 2295, 3050, 3054, 3074, 3125, 3131, 3144, 3147
Zero-point energy: 328.7 kJ/mol
Entropy at 298.15 K (vibrations below 60 cm^-1 counted as 60): 374.9 J/(mol K)
Rotational constants (GHz): 2.447, 1.444, 1.064

C[C@H]1C[C@@H](C#N)OC1=O, C6H7NO2

Vibrational wavenumbers, cm⁻¹: 79, 105, 160, 210, 250, 274, 364, 464, 485, 548, 601, 643, 721, 794, 890, 942, 952, 1047, 1056, 1092, 1147, 1157, 1174, 1225, 1289, 1329, 1348, 1376, 1396, 1422, 1501, 1504, 1507, 1868, 2302, 3032, 3050, 3061, 3074, 3128, 3142, 3144
Zero-point energy: 328.1 kJ/mol
Entropy at 298.15 K (vibrations below 60 cm^-1 counted as 60): 375.9 J/(mol K)
Rotational constants (GHz): 3.314, 1.150, 0.931